# Computed conformers of COC[C@@H](C=O)CBr (isolated molecules, atoms numbered as in the SMILES, hydrogens last, ±0.1 kcal/mol)

conformer: shape | relative energy (kcal/mol)
1: C1-O2-C3-C4 -179°; O2-C3-C4-C5 -61°; C3-C4-C5-O6 137°; C3-C4-C7-Br8 66° | 0.00
2: C1-O2-C3-C4 178°; O2-C3-C4-C5 177°; C3-C4-C5-O6 -12°; C3-C4-C7-Br8 -66° | 0.48
3: C1-O2-C3-C4 180°; O2-C3-C4-C5 63°; C3-C4-C5-O6 123°; C3-C4-C7-Br8 68° | 1.21
4: C1-O2-C3-C4 -178°; O2-C3-C4-C5 175°; C3-C4-C5-O6 1°; C3-C4-C7-Br8 172° | 1.53
5: C1-O2-C3-C4 -178°; O2-C3-C4-C5 -65°; C3-C4-C5-O6 -122°; C3-C4-C7-Br8 62° | 1.72